Calculated geometry and vibrations (gas phase, Å, at the energy minimum):

**O=C(OCF)OC[N+](=O)[O-], C3H4FNO5**

14
O=C(OCF)OC[N+](=O)[O-]
O -1.1274 -0.5461 -0.0247
C 0.0191 -0.3927 -0.3199
O 0.5676 -0.5082 -1.5315
C -0.3234 -0.9137 -2.5410
F -0.4414 -2.2683 -2.5109
O 1.0142 -0.0735 0.5323
C 0.5836 0.2119 1.8196
N 0.0198 1.6123 1.8993
O -0.2689 1.9720 3.0266
O -0.1062 2.2485 0.8742
H 0.1385 -0.6206 -3.4763
H -1.3039 -0.4760 -2.3832
H 1.4429 0.1952 2.4772
H -0.2144 -0.4407 2.1582

Harmonic vibrations (cm^-1): 44, 52, 74, 109, 117, 268, 330, 369, 391, 522, 572, 642, 699, 734, 800, 918, 929, 1076, 1107, 1116, 1193, 1220, 1292, 1312, 1326, 1388, 1415, 1466, 1480, 1525, 1645, 1848, 3114, 3127, 3194, 3212
Zero-point energy: 243 kJ/mol
Entropy at 298.15 K (vibrations below 60 cm^-1 counted as 60): 409.9 J/(mol K)
Rotational constants (GHz): 4.270, 0.627, 0.617

**O[C@H]1CCCCCCN1, C7H15NO**

24
O[C@H]1CCCCCCN1
O -1.3917 0.8542 -2.3082
C -0.2349 0.9812 -1.5078
C -0.5544 1.5135 -0.1197
C -1.4989 0.6733 0.7346
C -1.0186 -0.7247 1.1356
C 0.4346 -0.7910 1.6287
C 1.4410 -1.2799 0.5875
C 1.6326 -0.4178 -0.6546
N 0.4219 -0.3136 -1.4766
H -1.8472 0.0664 -1.9965
H 0.3687 1.7371 -2.0266
H 0.3800 1.6878 0.4166
H -1.0041 2.4960 -0.2700
H -2.4655 0.5924 0.2309
H -1.6900 1.2445 1.6464
H -1.6822 -1.0786 1.9268
H -1.1343 -1.4129 0.2994
H 0.4901 -1.4806 2.4724
H 0.7446 0.1821 2.0214
H 1.1363 -2.2757 0.2559
H 2.4172 -1.3915 1.0677
H 2.4190 -0.8735 -1.2580
H 2.0042 0.5731 -0.3730
H 0.6317 -0.5616 -2.4330

Harmonic vibrations (cm^-1): 93, 187, 207, 239, 262, 299, 331, 372, 411, 449, 468, 532, 643, 721, 772, 803, 822, 869, 887, 907, 955, 1009, 1029, 1053, 1074, 1132, 1138, 1142, 1161, 1209, 1230, 1245, 1290, 1305, 1316, 1331, 1370, 1377, 1394, 1396, 1407, 1409, 1426, 1431, 1475, 1480, 1492, 1497, 1502, 1508, 1516, 2978, 3006, 3018, 3021, 3024, 3040, 3050, 3062, 3064, 3068, 3074, 3091, 3096, 3549, 3804
Zero-point energy: 583 kJ/mol
Entropy at 298.15 K (vibrations below 60 cm^-1 counted as 60): 378.2 J/(mol K)
Rotational constants (GHz): 2.224, 1.470, 1.062

**N#Cc1ccc(C(=O)/C=C/[C@H](O)C2CCC2)cc1, C15H15NO2**

33
N#Cc1ccc(C(=O)/C=C/[C@H](O)C2CCC2)cc1
N 2.7333 3.0213 -6.7560
C 2.1347 2.5588 -5.8791
C 1.3964 1.9830 -4.7918
C 0.1462 1.4039 -5.0294
C -0.5541 0.8383 -3.9785
C -0.0292 0.8587 -2.6844
C -0.8275 0.2098 -1.5941
O -1.7329 -0.5521 -1.8837
C -0.4866 0.5240 -0.1870
C -1.0247 -0.1884 0.8058
C -0.7396 0.0268 2.2516
O 0.1349 1.1343 2.3905
C -0.1528 -1.2255 2.8754
C -1.0510 -2.4755 3.0012
C -0.4123 -2.7361 4.3828
C 0.0240 -1.2540 4.4122
C 1.2160 1.4441 -2.4550
C 1.9348 1.9981 -3.5056
H -0.2589 1.3997 -6.0305
H -1.5140 0.3698 -4.1375
H 0.1879 1.3358 0.0378
H -1.7055 -0.9961 0.5603
H -1.6942 0.2380 2.7556
H 0.3420 1.2268 3.3228
H 0.7861 -1.4668 2.3742
H -2.0992 -2.1888 3.0998
H -0.9630 -3.2442 2.2376
H -1.0587 -3.0889 5.1821
H 0.4479 -3.3976 4.3014
H -0.7321 -0.6347 4.8996
H 1.0032 -1.0169 4.8222
H 1.6434 1.4544 -1.4635
H 2.9055 2.4401 -3.3367

Harmonic vibrations (cm^-1): 14, 30, 47, 66, 78, 86, 129, 140, 148, 191, 218, 231, 245, 281, 307, 351, 381, 405, 407, 445, 488, 546, 548, 569, 635, 637, 651, 690, 748, 781, 791, 794, 849, 861, 873, 890, 910, 939, 942, 968, 984, 991, 1004, 1011, 1037, 1052, 1059, 1110, 1127, 1156, 1166, 1198, 1207, 1208, 1221, 1236, 1254, 1262, 1265, 1274, 1293, 1309, 1317, 1320, 1330, 1358, 1390, 1424, 1434, 1483, 1491, 1518, 1542, 1607, 1656, 1684, 1727, 2281, 2961, 3042, 3053, 3066, 3075, 3114, 3123, 3138, 3169, 3202, 3204, 3214, 3218, 3225, 3838
Zero-point energy: 699 kJ/mol
Entropy at 298.15 K (vibrations below 60 cm^-1 counted as 60): 556.1 J/(mol K)
Rotational constants (GHz): 1.283, 0.135, 0.128

**CC(C)(C)CSCC(F)(F)F, C7H13F3S**

24
CC(C)(C)CSCC(F)(F)F
C 0.4017 1.2307 1.1162
C -0.4612 1.2039 -0.1410
C -1.8816 1.6484 0.2071
C 0.1248 2.1470 -1.1867
C -0.5660 -0.2176 -0.7075
S 0.9930 -0.9867 -1.2340
C 1.4331 -1.9578 0.2152
C 0.7907 -3.3223 0.2646
F 1.1064 -4.0712 -0.7906
F 1.1989 -3.9829 1.3589
F -0.5449 -3.2543 0.3246
H -0.0026 0.5686 1.8847
H 1.4253 0.9277 0.8931
H 0.4343 2.2395 1.5293
H -2.3241 0.9938 0.9596
H -2.5215 1.6325 -0.6761
H -1.8772 2.6646 0.6023
H 0.1731 3.1639 -0.7958
H -0.4913 2.1604 -2.0874
H 1.1331 1.8420 -1.4661
H -1.1925 -0.2043 -1.6005
H -1.0451 -0.8854 0.0075
H 2.5104 -2.1107 0.1906
H 1.1830 -1.4296 1.1320

Harmonic vibrations (cm^-1): 38, 52, 62, 118, 159, 216, 218, 238, 279, 309, 319, 337, 361, 380, 390, 401, 467, 538, 538, 646, 723, 776, 796, 833, 863, 905, 933, 954, 956, 962, 1048, 1050, 1111, 1159, 1179, 1225, 1278, 1290, 1308, 1319, 1321, 1349, 1399, 1402, 1426, 1454, 1465, 1487, 1493, 1497, 1513, 1514, 1528, 3021, 3025, 3029, 3055, 3087, 3096, 3102, 3102, 3106, 3108, 3114, 3115, 3150
Zero-point energy: 513 kJ/mol
Entropy at 298.15 K (vibrations below 60 cm^-1 counted as 60): 467.0 J/(mol K)
Rotational constants (GHz): 1.869, 0.464, 0.440